Binding of pairs of molecules, calculated (isolated molecules, best geometry found, against the relaxed molecules far apart, machine-learned potential, ±0.1 kcal/mol)

pair: binding energy (kcal/mol)
COC[C@@H](F)Cl with C1CO1 (ethylene oxide): 5.2
C[C@@H](C[SiH3])N=O with CNC(C)=O (N-methylacetamide): 6.3